Acidities (calculated, isolated molecules, 298.15 K, from a machine-learned potential, ±3 kJ/mol)

CC(=O)C1OC1N(C)CN:

ion formed	atom	deprotonation enthalpy (kJ/mol)
[CH2-]C(=O)C1OC1N(C)CN	C	1494
CC(=O)[C-]1OC1N(C)CN	C	1545
CC(=O)C1OC1N(C)C[NH-]	N	1595

CC(=O)C1OCCCC1C(=O)NC1CCc2n[nH]cc21:

ion formed	atom	deprotonation enthalpy (kJ/mol)
CC(=O)[C-]1OCCCC1C(=O)NC1CCc2n[nH]cc21	C	1458
CC(=O)C1OCCCC1C(=O)[N-]C1CCc2n[nH]cc21	N	1458
CC(=O)C1OCCCC1C(=O)NC1CCc2n[n-]cc21	N	1459
[CH2-]C(=O)C1OCCCC1C(=O)NC1CCc2n[nH]cc21	C	1459
CC(=O)C1OCCC[C-]1C(=O)NC1CCc2n[nH]cc21	C	1529